## Bond dissociation enthalpies of CC(=O)CNS(=O)(=O)CNC(C)=O, computed (isolated molecules, 298.15 K, ±0.6 kcal/mol)

bond  radicals formed                      bond dissociation enthalpy (kcal/mol)
C-S   CC(=O)CN[S](=O)=O + [CH2]NC(C)=O     72.5
N-S   CC(=O)C[NH] + CC(=O)NC[S](=O)=O      78.7
C-C   C[C]=O + [CH2]NS(=O)(=O)CNC(C)=O     83.1
C-H   CC(=O)[CH]NS(=O)(=O)CNC(C)=O + [H]   85.1
C-N   [CH2]C(C)=O + CC(=O)NCS([NH])(=O)=O  88.7
C-C   [CH3] + CC(=O)NCS(=O)(=O)NC[C]=O     90.1
C-C   CC(=O)CNS(=O)(=O)CN[C]=O + [CH3]     92.6
C-H   [CH2]C(=O)CNS(=O)(=O)CNC(C)=O + [H]  97.4
C-H   CC(=O)CNS(=O)(=O)[CH]NC(C)=O + [H]   98.2
C-H   [CH2]C(=O)NCS(=O)(=O)NCC(C)=O + [H]  99.2
C-N   CC(=O)CNS(=O)(=O)C[NH] + C[C]=O      101.7
C-N   [CH2]S(=O)(=O)NCC(C)=O + CC([NH])=O  102.2
N-H   CC(=O)C[N]S(=O)(=O)CNC(C)=O + [H]    109.6
N-H   CC(=O)CNS(=O)(=O)C[N]C(C)=O + [H]    112.1